Bond strengths (computed, gas phase, 298.15 K, from a machine-learned potential, ±0.5 kcal/mol)

O=CC1COC(Cl)C1

{"bond": "C-C", "radicals_formed": "[CH]=O (formyl radical) + ClC1C[CH]CO1", "bond_dissociation_enthalpy_kcal_per_mol": 80.6}
{"bond": "C-Cl", "radicals_formed": "O=CC1C[CH]OC1 + [Cl] (chlorine atom)", "bond_dissociation_enthalpy_kcal_per_mol": 83.5}
{"bond": "C-H", "radicals_formed": "O=[C]C1COC(Cl)C1 + [H] (hydrogen atom)", "bond_dissociation_enthalpy_kcal_per_mol": 89.7}
{"bond": "C-H", "radicals_formed": "O=C[C]1COC(Cl)C1 + [H] (hydrogen atom)", "bond_dissociation_enthalpy_kcal_per_mol": 88.1}
{"bond": "C-H", "radicals_formed": "O=CC1[CH]OC(Cl)C1 + [H] (hydrogen atom)", "bond_dissociation_enthalpy_kcal_per_mol": 95.5}
{"bond": "C-H", "radicals_formed": "O=CC1CO[C](Cl)C1 + [H] (hydrogen atom)", "bond_dissociation_enthalpy_kcal_per_mol": 96.8}
{"bond": "C-H", "radicals_formed": "O=CC1[CH]C(Cl)OC1 + [H] (hydrogen atom)", "bond_dissociation_enthalpy_kcal_per_mol": 98.1}

CC(=O)C=CN(C)C

{"bond": "C-C", "radicals_formed": "[CH3] (methyl radical) + CN(C)C=C[C]=O", "bond_dissociation_enthalpy_kcal_per_mol": 82.5}
{"bond": "C-C", "radicals_formed": "C[C]=O (acetyl radical) + [CH]=CN(C)C", "bond_dissociation_enthalpy_kcal_per_mol": 101.8}
{"bond": "C-N", "radicals_formed": "[CH]=CC(C)=O + C[N]C", "bond_dissociation_enthalpy_kcal_per_mol": 100.4}
{"bond": "C-N", "radicals_formed": "C[N]C=CC(C)=O + [CH3] (methyl radical)", "bond_dissociation_enthalpy_kcal_per_mol": 71.1}
{"bond": "C-H", "radicals_formed": "[CH2]C(=O)C=CN(C)C + [H] (hydrogen atom)", "bond_dissociation_enthalpy_kcal_per_mol": 96.2}
{"bond": "C-H", "radicals_formed": "CC(=O)[C]=CN(C)C + [H] (hydrogen atom)", "bond_dissociation_enthalpy_kcal_per_mol": 112.6}
{"bond": "C-H", "radicals_formed": "CC(=O)C=[C]N(C)C + [H] (hydrogen atom)", "bond_dissociation_enthalpy_kcal_per_mol": 105.9}
{"bond": "C-H", "radicals_formed": "[CH2]N(C)C=CC(C)=O + [H] (hydrogen atom)", "bond_dissociation_enthalpy_kcal_per_mol": 90.8}

C#CC(C)CCO

{"bond": "C-C", "radicals_formed": "[C]#C + C[CH]CCO", "bond_dissociation_enthalpy_kcal_per_mol": 124.1}
{"bond": "C-C", "radicals_formed": "C#C[CH]CCO + [CH3] (methyl radical)", "bond_dissociation_enthalpy_kcal_per_mol": 77.6}
{"bond": "C-C", "radicals_formed": "C#C[CH]C + [CH2]CO", "bond_dissociation_enthalpy_kcal_per_mol": 78.4}
{"bond": "C-C", "radicals_formed": "C#CC([CH2])C + [CH2]O", "bond_dissociation_enthalpy_kcal_per_mol": 88.3}
{"bond": "C-O", "radicals_formed": "C#CC(C)C[CH2] + [OH] (hydroxyl radical)", "bond_dissociation_enthalpy_kcal_per_mol": 94.6}
{"bond": "C-H", "radicals_formed": "[C]#CC(C)CCO + [H] (hydrogen atom)", "bond_dissociation_enthalpy_kcal_per_mol": 132.8}
{"bond": "C-H", "radicals_formed": "C#C[C](C)CCO + [H] (hydrogen atom)", "bond_dissociation_enthalpy_kcal_per_mol": 85.9}
{"bond": "C-H", "radicals_formed": "C#CC([CH2])CCO + [H] (hydrogen atom)", "bond_dissociation_enthalpy_kcal_per_mol": 102.7}
{"bond": "C-H", "radicals_formed": "C#CC(C)[CH]CO + [H] (hydrogen atom)", "bond_dissociation_enthalpy_kcal_per_mol": 100.6}
{"bond": "C-H", "radicals_formed": "C#CC(C)C[CH]O + [H] (hydrogen atom)", "bond_dissociation_enthalpy_kcal_per_mol": 94.3}
{"bond": "O-H", "radicals_formed": "C#CC(C)CC[O] + [H] (hydrogen atom)", "bond_dissociation_enthalpy_kcal_per_mol": 104.9}